Electron affinities of radicals, calculated (gas phase, 298.15 K, from a machine-learned potential, ±0.03 eV):

{"radical": "[CH2]C(=O)[SiH2]OCc1ccc([N+](=O)[O-])cc1", "anion": "[CH2-]C(=O)[SiH2]OCc1ccc([N+](=O)[O-])cc1", "electron_affinity_ev": 2.796}